**Calculated vibrations (isolated molecules, harmonic)**

**CCO[C@@]12CC[C@@H](B(O)O)[C@@H]1[C@@](NC(C)=O)(SC)CO2, C12H22BNO5S**

Frequencies (harmonic, cm-1): 30, 52, 55, 62, 75, 76, 84, 101, 101, 137, 148, 160, 182, 189, 199, 231, 253, 268, 282, 297, 312, 339, 360, 375, 398, 411, 436, 470, 506, 525, 537, 563, 614, 624, 640, 685, 706, 721, 734, 750, 774, 798, 820, 826, 890, 902, 917, 948, 960, 969, 987, 994, 1006, 1024, 1038, 1054, 1061, 1073, 1076, 1110, 1115, 1118, 1127, 1144, 1167, 1176, 1190, 1195, 1221, 1228, 1239, 1262, 1274, 1303, 1311, 1313, 1333, 1348, 1357, 1362, 1389, 1405, 1406, 1407, 1432, 1435, 1467, 1477, 1486, 1493, 1495, 1496, 1508, 1510, 1534, 1535, 1545, 1744, 2996, 3024, 3042, 3048, 3054, 3055, 3056, 3062, 3069, 3089, 3116, 3122, 3127, 3127, 3133, 3134, 3137, 3163, 3183, 3605, 3688, 3848
Zero-point energy: 220.6 kcal/mol
Entropy at 298.15 K (vibrations below 60 cm^-1 counted as 60): 639.3 J/(mol K)
Rotational constants (GHz): 0.387, 0.299, 0.212

**CCO[C@@]12CC[C@@H](C)CC[C@H]1[C@@H](C(=O)O)CC2, C14H24O3**

Frequencies (harmonic, cm-1): 46, 70, 75, 85, 98, 121, 158, 162, 179, 232, 255, 263, 280, 288, 299, 304, 329, 365, 384, 412, 420, 476, 500, 517, 556, 615, 643, 688, 740, 769, 789, 804, 826, 827, 838, 858, 884, 898, 916, 954, 962, 976, 1009, 1014, 1030, 1043, 1058, 1088, 1092, 1101, 1111, 1127, 1141, 1150, 1172, 1178, 1189, 1207, 1229, 1244, 1255, 1277, 1297, 1300, 1310, 1315, 1325, 1328, 1343, 1348, 1352, 1364, 1380, 1396, 1400, 1404, 1409, 1413, 1416, 1432, 1450, 1486, 1488, 1491, 1496, 1498, 1506, 1507, 1508, 1510, 1511, 1536, 1821, 3000, 3018, 3022, 3023, 3026, 3028, 3032, 3048, 3048, 3052, 3058, 3064, 3068, 3068, 3074, 3099, 3102, 3105, 3107, 3108, 3124, 3130, 3133, 3496
Zero-point energy: 231.5 kcal/mol
Entropy at 298.15 K (vibrations below 60 cm^-1 counted as 60): 541.6 J/(mol K)
Rotational constants (GHz): 0.614, 0.387, 0.311

**CCO[C@@]12CC[C@H](C)CC[C@@H]1[C@@H](C(=O)O)CC2, C14H24O3**

Frequencies (harmonic, cm-1): 22, 27, 34, 83, 94, 117, 138, 172, 201, 212, 236, 241, 257, 278, 297, 306, 347, 376, 383, 394, 409, 456, 494, 532, 558, 596, 611, 648, 659, 728, 742, 769, 824, 834, 846, 867, 892, 906, 913, 970, 973, 987, 993, 1009, 1025, 1037, 1068, 1090, 1103, 1108, 1116, 1124, 1138, 1156, 1169, 1175, 1186, 1204, 1213, 1227, 1237, 1269, 1281, 1294, 1299, 1310, 1312, 1327, 1337, 1343, 1348, 1358, 1369, 1380, 1390, 1402, 1407, 1411, 1416, 1427, 1429, 1479, 1489, 1491, 1492, 1496, 1503, 1505, 1507, 1508, 1523, 1534, 1812, 3005, 3012, 3013, 3023, 3024, 3030, 3033, 3038, 3044, 3046, 3046, 3050, 3058, 3062, 3071, 3085, 3092, 3098, 3107, 3111, 3124, 3126, 3132, 3771
Zero-point energy: 230.8 kcal/mol
Entropy at 298.15 K (vibrations below 60 cm^-1 counted as 60): 550.2 J/(mol K)
Rotational constants (GHz): 0.597, 0.364, 0.285